Bonds broken and formed (computed, isolated molecules, 298.15 K, bond dissociation enthalpies in kJ/mol, machine-learned potential, ±2 kJ/mol)

Cc1ncc(CO)cn1 + hydrogen peroxide (OO) -> Cc1ncc(C(O)O)cn1 + water (O): ΔH -303.8 kJ/mol
  broken: C-H in Cc1ncc(CO)cn1 349.3, O-O in hydrogen peroxide (OO) 209.5
  formed: C-O in Cc1ncc(C(O)O)cn1 366.2, H-O in water (O) 496.4

Cc1ncc(Cc2ccccc2)cn1 + hydrogen chloride (Cl) -> Cc1ncc(Cc2ccccc2Cl)cn1 + hydrogen ([H][H]): ΔH 59.4 kJ/mol
  broken: C-H in Cc1ncc(Cc2ccccc2)cn1 471.3, Cl-H in hydrogen chloride (Cl) 431.1
  formed: C-Cl in Cc1ncc(Cc2ccccc2Cl)cn1 407.6, H-H in hydrogen ([H][H]) 435.4

Cc1ncc(F)cn1 + methane (C) -> ethane (CC) + Fc1cncnc1: ΔH 34.1 kJ/mol
  broken: C-C in Cc1ncc(F)cn1 434.1, C-H in methane (C) 438.0
  formed: C-C in ethane (CC) 376.5, C-H in Fc1cncnc1 461.5